Computed enthalpies of isomers (isolated molecules, 298.15 K)

**C5H8N2 (±0.3 kcal/mol)**

isomer	enthalpy above the lowest of these (kcal/mol)
CC#C[C@H]1N[C@@H]1N	56.2
CN(C)/C=C/C#N	16.6
CNc1ccc[nH]1	6.6
NCc1ccc[nH]1	0.0

**C11H10F2O (±0.2 kcal/mol)**

isomer	enthalpy above the lowest of these (kcal/mol)
FC(F)/C=C\C=C\Oc1ccccc1	2.2
FC(F)/C=C\C=C/Oc1ccccc1	2.0
FC(F)/C=C/C=C/Oc1ccccc1	0.7
FC(F)/C=C/C=C\Oc1ccccc1	0.0

**C15H15NO (±0.7 kcal/mol)**

isomer	enthalpy above the lowest of these (kcal/mol)
COc1ccc(/C=N/Cc2ccccc2)cc1	39.1
CC(=O)Nc1cccc(-c2ccc(C)cc2)c1	0.0

**C11H10N2O3 (±0.7 kcal/mol)**

isomer	enthalpy above the lowest of these (kcal/mol)
COC(=O)[C@H](C#N)NC(=O)c1ccccc1	8.7
CC(=O)CN(C(=O)O)c1ccc(C#N)cc1	0.0

**C11H10 (±0.5 kcal/mol)**

isomer	enthalpy above the lowest of these (kcal/mol)
C#C/C=C/C=C/C=C/CC#C	64.4
C#CC/C=C/c1ccccc1	5.0
C=CC=C=Cc1ccccc1	0.0

**C6H10BrF3 (±0.5 kcal/mol)**

isomer	enthalpy above the lowest of these (kcal/mol)
CCCC[C@H](Br)C(F)(F)F	6.2
FC(F)(F)CCCCCBr	2.7
CC(C)[C@H](Br)CC(F)(F)F	1.7
CC[C@H](Br)CCC(F)(F)F	0.0

**C10H6F3N (±0.2 kcal/mol)**

isomer	enthalpy above the lowest of these (kcal/mol)
N#C/C=C\c1ccc(C(F)(F)F)cc1	0.4
N#C/C=C/c1ccc(C(F)(F)F)cc1	0.0

**C10H16F4 (±0.2 kcal/mol)**

isomer	enthalpy above the lowest of these (kcal/mol)
CC[C@]1(C)CC[C@H](F)C[C@@H]1C(F)(F)F	0.8
CC[C@]1(C)CC[C@@H](F)C[C@H]1C(F)(F)F	0.7
CC[C@]1(C)CC[C@@H](F)C[C@@H]1C(F)(F)F	0.2
CC[C@]1(C)CC[C@H](F)C[C@H]1C(F)(F)F	0.0